Relaxed molecules, calculated positions (Å). Atoms in no particular order

atom,x (Å),y (Å),z (Å)
N1,-2.701,1.433,2.757
C2,-2.889,0.141,0.967
C3,-3.579,0.731,1.989
H4,-4.627,0.696,2.218
H5,2.832,-0.952,-2.919
C6,-0.548,-0.614,-0.717
N7,-1.509,1.303,2.257
H8,-1.500,-1.018,-1.025
N9,-1.602,0.518,1.164
C10,0.786,0.721,0.783
C11,3.072,-0.764,-1.875
C12,-0.447,0.203,0.403
H13,0.502,-1.546,-2.325
C14,1.913,0.409,0.034
H15,3.540,-1.665,-1.476
C16,0.592,-0.913,-1.453
H17,0.851,1.357,1.651
H18,-3.201,-0.487,0.155
H19,2.869,0.818,0.333
H20,3.807,0.037,-1.831
C21,1.840,-0.411,-1.091

Bonds of each atom but hydrogen, with their lengths:
N1: C3 1.361, N7 1.299
C2: C3 1.367, N9 1.355, H18 1.073
C3: N1 1.361, C2 1.367, H4 1.073
C6: H8 1.079, C12 1.390, C16 1.389
N7: N1 1.299, N9 1.349
N9: C2 1.355, N7 1.349, C12 1.419
C10: C12 1.390, C14 1.389, H17 1.078
C11: H5 1.088, H15 1.091, H20 1.088, C21 1.502
C12: C6 1.390, N9 1.419, C10 1.390
C14: C10 1.389, H19 1.082, C21 1.394
C16: C6 1.389, H13 1.081, C21 1.393
C21: C11 1.502, C14 1.394, C16 1.393

Aromatic bonds: N1:C3, N1:N7, C2:C3, C2:N9, C6:C12, C6:C16, N7:N9, C10:C12, C10:C14, C14:C21, C16:C21

SMILES: Cc1ccc(-n2ccnn2)cc1

Atoms in the order of the SMILES: C11, C21, C14, C10, C12, N9, C2, C3, N1, N7, C6, C16

atom,x (Å),y (Å),z (Å)
H1,0.527,-2.042,2.020
C2,1.099,-0.665,-0.550
O3,0.390,-1.273,1.463
N4,1.111,-1.591,0.323
H5,-1.854,1.586,-0.138
O6,0.905,1.664,0.644
C7,-1.363,0.616,-0.094
S8,0.330,0.947,-0.450
O9,0.413,1.459,-1.785
H10,-1.761,-0.043,-0.861
H11,-1.440,0.181,0.896
H12,1.641,-0.842,-1.468

Bonds of each atom but hydrogen, with their lengths:
C2: N4 1.273, S8 1.789, H12 1.081
O3: H1 0.959, N4 1.386
N4: C2 1.273, O3 1.386
O6: S8 1.429
C7: H5 1.088, S8 1.761, H10 1.087, H11 1.084
S8: C2 1.789, O6 1.429, C7 1.761, O9 1.432
O9: S8 1.432

Double bonds: C2=N4, O6=S8, S8=O9

C2=N4 Z: S8 and O3 on the same side

SMILES: CS(=O)(=O)/C=N\O

Atoms in the order of the SMILES: C7, S8, O6, O9, C2, N4, O3

atom,x (Å),y (Å),z (Å)
C1,-0.455,-1.662,-0.981
C2,-2.621,-2.286,-1.835
C3,2.136,0.807,0.334
C4,3.071,1.670,-0.221
C5,-1.279,-1.995,-2.050
H6,-0.872,-2.025,-3.052
H7,4.015,1.288,-0.585
C8,0.649,2.653,0.719
H9,-0.295,3.036,1.084
H10,-3.263,-2.545,-2.664
H11,0.587,-1.429,-1.158
C12,1.579,3.525,0.165
H13,3.518,3.705,-0.738
C14,-0.955,-1.628,0.323
C15,2.791,3.031,-0.306
H16,-2.710,-1.871,1.529
C17,-0.063,-1.220,1.478
H18,2.368,-0.249,0.399
C19,0.903,1.276,0.814
H20,-0.463,-1.632,2.404
H21,0.942,-1.612,1.328
H22,1.363,4.582,0.099
B23,-0.165,0.346,1.441
C24,-3.133,-2.239,-0.542
C25,-2.307,-1.907,0.525
H26,-1.169,0.848,1.853
H27,-4.176,-2.462,-0.364

Bonds of each atom but hydrogen, with their lengths:
C1: C5 1.390, H11 1.082, C14 1.397
C2: C5 1.390, H10 1.080, C24 1.391
C3: C4 1.388, H18 1.083, C19 1.404
C4: C3 1.388, H7 1.081, C15 1.392
C5: C1 1.390, C2 1.390, H6 1.082
C8: H9 1.082, C12 1.390, C19 1.403
C12: C8 1.390, C15 1.391, H22 1.081
C14: C1 1.397, C17 1.515, C25 1.395
C15: C4 1.392, C12 1.391, H13 1.081
C17: C14 1.515, H20 1.090, H21 1.089, B23 1.570
C19: C3 1.404, C8 1.403, B23 1.549
B23: C17 1.570, C19 1.549, H26 1.196
C24: C2 1.391, C25 1.390, H27 1.081
C25: C14 1.395, H16 1.082, C24 1.390

Aromatic bonds: C1:C5, C1:C14, C2:C5, C2:C24, C3:C4, C3:C19, C4:C15, C8:C12, C8:C19, C12:C15, C14:C25, C24:C25

SMILES: B(Cc1ccccc1)c1ccccc1

Atoms in the order of the SMILES: B23, C17, C14, C1, C5, C2, C24, C25, C19, C3, C4, C15, C12, C8

atom,x (Å),y (Å),z (Å)
H1,0.688,1.860,1.015
C2,-0.368,0.141,-0.754
H3,1.387,0.684,2.143
C4,0.498,1.252,1.894
C5,0.999,-2.277,-0.213
C6,-0.700,0.352,1.692
H7,-0.932,1.535,-3.585
C8,-0.029,1.566,-2.979
O9,-1.667,-1.410,0.358
C10,-0.208,0.790,-1.757
Cl11,0.200,2.381,3.249
O12,0.608,-1.372,0.813
H13,0.190,2.606,-2.745
H14,-1.595,0.948,1.518
C15,-0.526,-0.599,0.511
H16,-0.857,-0.255,2.586
H17,1.329,-1.734,-1.098
H18,1.824,-2.853,0.194
H19,0.181,-2.943,-0.480
H20,-1.816,-1.841,1.206
H21,0.793,1.168,-3.570

Bonds of each atom but hydrogen, with their lengths:
C2: C10 1.205, C15 1.474
C4: H1 1.086, H3 1.084, C6 1.512, Cl11 1.789
C5: O12 1.423, H17 1.089, H18 1.085, H19 1.088
C6: C4 1.512, H14 1.089, C15 1.526, H16 1.092
C8: H7 1.088, C10 1.459, H13 1.088, H21 1.088
O9: C15 1.408, H20 0.963
C10: C2 1.205, C8 1.459
Cl11: C4 1.789
O12: C5 1.423, C15 1.405
C15: C2 1.474, C6 1.526, O9 1.408, O12 1.405

Triple bond: C2#C10

SMILES: CC#C[C@](O)(CCCl)OC

Atoms in the order of the SMILES: C8, C10, C2, C15, O9, C6, C4, Cl11, O12, C5